Enthalpies of isomers of C4H2F3NO2, calculated (gas phase, 298.15 K, from a machine-learned potential, ±0.5 kcal/mol)

isomer: ΔH relative to the lowest isomer listed (kcal/mol)
FC(F)(F)Oc1cocn1: 0.0
FC(F)(F)Oc1ccno1: 23.3
O=[N+]([O-])CC#CC(F)(F)F: 93.5
O=[N+]([O-])C#CCC(F)(F)F: 99.4